**Conformers, calculated (isolated molecules, atoms numbered as in the SMILES, hydrogens last, machine-learned potential, ±0.1 kcal/mol)**

CS[C@H]1C[C@@H]2C[C@](NC(=O)Nc3cnc[nH]3)(S(N)(=O)=O)C[C@H]2CS1

| conformer | shape | relative energy (kcal/mol) |
| --- | --- | --- |
| 1 | C1-S2-C3-C4 170°; C6-C7-N8-C9 -63°; C7-N8-C9-O10 9°; N8-C9-N11-C12 179°; C9-N11-C12-C13 -175°; S2 on C3 axial; C6 on C5 equatorial; C21 on C22 equatorial; hydrogen bond N16-H···O10 2.08 Å; hydrogen bond N18-H···O10 1.98 Å | 0.00 |
| 2 | C1-S2-C3-C4 54°; C6-C7-N8-C9 144°; C7-N8-C9-O10 -142°; N8-C9-N11-C12 -176°; C9-N11-C12-C13 175°; S2 on C3 axial; C6 on C5 equatorial; C21 on C22 equatorial; hydrogen bond N11-H···O20 1.89 Å; hydrogen bond N16-H···O10 2.05 Å | 0.91 |
| 3 | C1-S2-C3-C4 169°; C6-C7-N8-C9 57°; C7-N8-C9-O10 -11°; N8-C9-N11-C12 178°; C9-N11-C12-C13 -178°; S2 on C3 axial; C6 on C5 equatorial; C21 on C22 equatorial; hydrogen bond N8-H···O20 2.20 Å; hydrogen bond N16-H···O10 2.04 Å | 1.34 |
| 4 | C1-S2-C3-C4 50°; C6-C7-N8-C9 59°; C7-N8-C9-O10 10°; N8-C9-N11-C12 -178°; C9-N11-C12-C13 180°; S2 on C3 axial; C6 on C5 equatorial; C21 on C22 equatorial; hydrogen bond N8-H···O19 2.22 Å; hydrogen bond N16-H···O10 2.05 Å | 4.08 |
| 5 | C1-S2-C3-C4 170°; C6-C7-N8-C9 -48°; C7-N8-C9-O10 -110°; N8-C9-N11-C12 -174°; C9-N11-C12-C13 170°; S2 on C3 axial; C6 on C5 equatorial; C21 on C22 equatorial; hydrogen bond N16-H···O10 2.08 Å | 4.44 |

CS[C@H]1C[C@@H]2C[C@](NC(=O)Nc3cnc[nH]3)(S(N)(=O)=O)C[C@@H]2CS1

| conformer | shape | relative energy (kcal/mol) |
| --- | --- | --- |
| 1 | C1-S2-C3-C4 171°; C6-C7-N8-C9 -170°; C7-N8-C9-O10 -26°; N8-C9-N11-C12 -26°; C9-N11-C12-C13 128°; S2 on C3 axial; C6 on C5 equatorial; C21 on C22 axial; hydrogen bond N16-H···O19 2.00 Å; hydrogen bond N18-H···O10 2.02 Å | 0.00 |
| 2 | C1-S2-C3-C4 -57°; C6-C7-N8-C9 -29°; C7-N8-C9-O10 143°; N8-C9-N11-C12 177°; C9-N11-C12-C13 -175°; S2 on C3 equatorial; C6 on C5 axial; C21 on C22 equatorial; hydrogen bond N11-H···O19 1.87 Å; hydrogen bond N16-H···O10 2.04 Å | 4.97 |
| 3 | C1-S2-C3-C4 174°; C6-C7-N8-C9 173°; C7-N8-C9-O10 -4°; N8-C9-N11-C12 -180°; C9-N11-C12-C13 178°; hydrogen bond N16-H···O10 2.07 Å; hydrogen bond N18-H···O10 2.00 Å | 5.14 |
| 4 | C1-S2-C3-C4 59°; C6-C7-N8-C9 -29°; C7-N8-C9-O10 139°; N8-C9-N11-C12 175°; C9-N11-C12-C13 -175°; hydrogen bond N11-H···O20 1.89 Å; hydrogen bond N16-H···O10 2.04 Å | 6.28 |
| 5 | C1-S2-C3-C4 170°; C6-C7-N8-C9 167°; C7-N8-C9-O10 -21°; N8-C9-N11-C12 175°; C9-N11-C12-C13 -170°; S2 on C3 equatorial; C6 on C5 axial; C21 on C22 equatorial; hydrogen bond N16-H···O10 2.06 Å | 7.94 |

CS[C@H]1C[C@H]2C[C@H](NO)C[C@]2(C(C)(C)C)N(C(=O)CB(O)O)C1

| conformer | shape | relative energy (kcal/mol) |
| --- | --- | --- |
| 1 | C1-S2-C3-C4 -62°; C6-C7-N8-O9 -47°; C7-N8-O9-H35 -126°; C10-C11-C12-C13 24°; C11-N16-C17-O18 8°; hydrogen bond O22-H···O18 1.96 Å | 0.00 |
| 2 | C1-S2-C3-C4 -57°; C6-C7-N8-O9 -66°; C7-N8-O9-H35 129°; C10-C11-C12-C13 -157°; C11-N16-C17-O18 -2°; hydrogen bond O22-H···O18 1.77 Å | 0.36 |
| 3 | C1-S2-C3-C4 -61°; C6-C7-N8-O9 -65°; C7-N8-O9-H35 128°; C10-C11-C12-C13 24°; C11-N16-C17-O18 8°; hydrogen bond O22-H···O18 2.00 Å | 2.90 |
| 4 | C1-S2-C3-C4 -56°; C6-C7-N8-O9 -66°; C7-N8-O9-H35 129°; C10-C11-C12-C13 -153°; C11-N16-C17-O18 3°; hydrogen bond O22-H···O18 2.02 Å | 4.93 |
| 5 | C1-S2-C3-C4 69°; C6-C7-N8-O9 56°; C7-N8-O9-H35 125°; C10-C11-C12-C13 81°; C11-N16-C17-O18 -2° | 8.85 |

CS[C@H]1C[C@H]2C[C@H](NO)C[C@@]2(C(C)(C)C)N(C(=O)CB(O)O)C1

| conformer | shape | relative energy (kcal/mol) |
| --- | --- | --- |
| 1 | C1-S2-C3-C4 169°; C6-C7-N8-O9 166°; C7-N8-O9-H35 124°; C10-C11-C12-C13 61°; C11-N16-C17-O18 -4°; hydrogen bond O21-H···O18 1.91 Å | 0.00 |
| 2 | C1-S2-C3-C4 -44°; C6-C7-N8-O9 72°; C7-N8-O9-H35 -127°; C10-C11-C12-C13 60°; C11-N16-C17-O18 -3°; hydrogen bond O21-H···O18 1.77 Å | 1.25 |
| 3 | C1-S2-C3-C4 -45°; C6-C7-N8-O9 -71°; C7-N8-O9-H35 126°; C10-C11-C12-C13 59°; C11-N16-C17-O18 -1° | 7.41 |
| 4 | C1-S2-C3-C4 64°; C6-C7-N8-O9 73°; C7-N8-O9-H35 -126°; C10-C11-C12-C13 59°; C11-N16-C17-O18 -2° | 10.13 |
| 5 | C1-S2-C3-C4 -65°; C6-C7-N8-O9 -67°; C7-N8-O9-H35 128°; C10-C11-C12-C13 167°; C11-N16-C17-O18 -7° | 11.90 |

CS[C@H]1C[C@H]2C[C@@H](NO)C[C@]2(C(C)(C)C)N(C(=O)CB(O)O)C1

| conformer | shape | relative energy (kcal/mol) |
| --- | --- | --- |
| 1 | C1-S2-C3-C4 169°; C6-C7-N8-O9 -167°; C7-N8-O9-H35 -124°; C10-C11-C12-C13 -155°; C11-N16-C17-O18 -2°; hydrogen bond O21-H···O18 1.77 Å | 0.00 |
| 2 | C1-S2-C3-C4 71°; C6-C7-N8-O9 -166°; C7-N8-O9-H35 -124°; C10-C11-C12-C13 -156°; C11-N16-C17-O18 -9°; hydrogen bond O21-H···O18 1.96 Å | 4.69 |
| 3 | C1-S2-C3-C4 63°; C6-C7-N8-O9 -53°; C7-N8-O9-H35 -125°; C10-C11-C12-C13 143°; C11-N16-C17-O18 7°; hydrogen bond O21-H···O18 2.00 Å | 5.14 |
| 4 | C1-S2-C3-C4 -57°; C6-C7-N8-O9 -49°; C7-N8-O9-H35 -125°; C10-C11-C12-C13 -154°; C11-N16-C17-O18 -3°; hydrogen bond O22-H···O18 1.78 Å | 5.74 |

CS[C@H]1C[C@@H]2C[C@H](NO)C[C@@]2(C(C)(C)C)N(C(=O)CB(O)O)C1

| conformer | shape | relative energy (kcal/mol) |
| --- | --- | --- |
| 1 | C1-S2-C3-C4 67°; C6-C7-N8-O9 72°; C7-N8-O9-H35 -127°; C10-C11-C12-C13 174°; C11-N16-C17-O18 -8°; hydrogen bond O21-H···O18 1.77 Å | 0.00 |
| 2 | C1-S2-C3-C4 -62°; C6-C7-N8-O9 72°; C7-N8-O9-H35 -127°; C10-C11-C12-C13 57°; C11-N16-C17-O18 -8°; hydrogen bond O21-H···O18 1.77 Å | 0.01 |
| 3 | C1-S2-C3-C4 68°; C6-C7-N8-O9 72°; C7-N8-O9-H35 -126°; C10-C11-C12-C13 -65°; C11-N16-C17-O18 -6°; hydrogen bond O21-H···O18 1.77 Å | 0.02 |
| 4 | C1-S2-C3-C4 68°; C6-C7-N8-O9 -52°; C7-N8-O9-H35 -128°; C10-C11-C12-C13 173°; C11-N16-C17-O18 -9°; hydrogen bond O21-H···O18 1.88 Å | 3.06 |
| 5 | C1-S2-C3-C4 -59°; C6-C7-N8-O9 -71°; C7-N8-O9-H35 127°; C10-C11-C12-C13 -65°; C11-N16-C17-O18 -8°; hydrogen bond O22-H···O18 1.78 Å | 5.10 |